Calculated reaction energies (isolated molecules, 298.15 K, machine-learned potential, ±0.03 eV)

{"reaction": "C#C + COc1ccc(C)[nH]1 -> C#Cc1ccc(OC)[nH]1 + C", "type": "reverse of the exchange of groups with methane", "delta_h_ev": -0.391, "gibbs_energy_of_reaction_ev": -0.378, "log10_k": 6.4}
{"reaction": "C#Cc1cc(Cl)c(S)[nH]1 + Cl -> C#Cc1ccc(S)[nH]1 + ClCl", "type": "reverse of the chlorination of the aromatic ring", "delta_h_ev": 1.155, "gibbs_energy_of_reaction_ev": 1.142, "log10_k": -19.3}
{"reaction": "C#Cc1[nH]ccc1Cl + Cl -> C#Cc1ccc[nH]1 + ClCl", "type": "reverse of the chlorination of the aromatic ring", "delta_h_ev": 1.165, "gibbs_energy_of_reaction_ev": 1.150, "log10_k": -19.4}
{"reaction": "CC1(c2ccc(Br)[nH]2)CC=CCC1 -> C=C(C)c1ccc(Br)[nH]1 + C=CC=C", "type": "reverse of the Diels-Alder reaction with 1,3-butadiene", "delta_h_ev": 1.503, "gibbs_energy_of_reaction_ev": 0.838, "log10_k": -14.2}
{"reaction": "C=C(C)c1[nH]c(N)cc1[N+](=O)[O-] + O -> C=C(C)c1ccc(N)[nH]1 + O[N+](=O)[O-]", "type": "reverse of the nitration of the aromatic ring with nitric acid", "delta_h_ev": 1.229, "gibbs_energy_of_reaction_ev": 1.163, "log10_k": -19.7}
{"reaction": "C=C(C)c1ccc([N+](=O)[O-])[nH]1 + O -> C=C(C)c1ccc[nH]1 + O[N+](=O)[O-]", "type": "reverse of the nitration of the aromatic ring with nitric acid", "delta_h_ev": 1.335, "gibbs_energy_of_reaction_ev": 1.263, "log10_k": -21.4}